## Conformers, calculated (gas phase, atoms numbered as in the SMILES, hydrogens last, machine-learned potential, ±0.4 kJ/mol)

### FC(F)(F)OC[C@@H](Cl)c1ccco1

conformer  shape                                                                      ΔE (kJ/mol)
1          F1-C2-O5-C6 -62°; C2-O5-C6-C7 170°; O5-C6-C7-Cl8 174°; C6-C7-C9-C10 132°   0.0
2          F1-C2-O5-C6 -64°; C2-O5-C6-C7 -97°; O5-C6-C7-Cl8 -180°; C6-C7-C9-C10 134°  0.4
3          F1-C2-O5-C6 57°; C2-O5-C6-C7 166°; O5-C6-C7-Cl8 172°; C6-C7-C9-C10 -15°    2.3
4          F1-C2-O5-C6 -177°; C2-O5-C6-C7 -167°; O5-C6-C7-Cl8 66°; C6-C7-C9-C10 132°  2.6
5          F1-C2-O5-C6 60°; C2-O5-C6-C7 -179°; O5-C6-C7-Cl8 -65°; C6-C7-C9-C10 -81°   9.2

### FC(F)(F)OC[C@@H]([SiH3])Cl

conformer  shape                                                  ΔE (kJ/mol)
1          F1-C2-O5-C6 61°; C2-O5-C6-C7 -179°; O5-C6-C7-Si8 -48°  0.0
2          F1-C2-O5-C6 59°; C2-O5-C6-C7 173°; O5-C6-C7-Si8 173°   0.3
3          F1-C2-O5-C6 56°; C2-O5-C6-C7 -100°; O5-C6-C7-Si8 177°  2.6
4          F1-C2-O5-C6 -80°; C2-O5-C6-C7 79°; O5-C6-C7-Si8 153°   12.9

### FC(F)(F)c1ccc([C@@H](Cl)CCCl)cc1

conformer  shape                                                                             ΔE (kJ/mol)
1          F1-C2-C5-C6 -33°; C7-C8-C9-Cl10 127°; C8-C9-C11-C12 57°; C9-C11-C12-Cl13 62°      0.0
2          F1-C2-C5-C6 27°; C7-C8-C9-Cl10 -54°; C8-C9-C11-C12 176°; C9-C11-C12-Cl13 -63°     0.4
3          F1-C2-C5-C6 -160°; C7-C8-C9-Cl10 -55°; C8-C9-C11-C12 175°; C9-C11-C12-Cl13 -177°  5.6
4          F1-C2-C5-C6 -156°; C7-C8-C9-Cl10 -61°; C8-C9-C11-C12 60°; C9-C11-C12-Cl13 179°    6.8
5          F1-C2-C5-C6 28°; C7-C8-C9-Cl10 121°; C8-C9-C11-C12 70°; C9-C11-C12-Cl13 -76°      12.2

### FC(F)(F)c1ccc([C@@H](Cl)Cc2cccs2)cc1

conformer  shape                                                                          ΔE (kJ/mol)
1          F1-C2-C5-C6 81°; C7-C8-C9-Cl10 137°; C8-C9-C11-C12 59°; C9-C11-C12-C13 -99°    0.0
2          F1-C2-C5-C6 116°; C7-C8-C9-Cl10 131°; C8-C9-C11-C12 61°; C9-C11-C12-C13 83°    0.8
3          F1-C2-C5-C6 5°; C7-C8-C9-Cl10 -51°; C8-C9-C11-C12 60°; C9-C11-C12-C13 82°      1.0
4          F1-C2-C5-C6 123°; C7-C8-C9-Cl10 -39°; C8-C9-C11-C12 -54°; C9-C11-C12-C13 -78°  4.3
5          F1-C2-C5-C6 14°; C7-C8-C9-Cl10 130°; C8-C9-C11-C12 174°; C9-C11-C12-C13 101°   5.7

### FC(F)(F)c1ccc(C[C@@H](Cl)C(F)(F)F)cc1

conformer  shape                                                                          ΔE (kJ/mol)
1          F1-C2-C5-C6 87°; C7-C8-C9-C10 81°; C8-C9-C10-Cl11 67°; C9-C10-C12-F13 -179°    0.0
2          F1-C2-C5-C6 -150°; C7-C8-C9-C10 107°; C8-C9-C10-Cl11 168°; C9-C10-C12-F13 65°  5.7
3          F1-C2-C5-C6 88°; C7-C8-C9-C10 85°; C8-C9-C10-Cl11 -65°; C9-C10-C12-F13 50°     6.1

### FC(F)[C@@H](Cl)CCc1ccccc1

conformer  shape                                                                    ΔE (kJ/mol)
1          F1-C2-C4-Cl5 171°; C2-C4-C6-C7 175°; C4-C6-C7-C8 -58°; C6-C7-C8-C9 -72°  0.0
2          F1-C2-C4-Cl5 57°; C2-C4-C6-C7 173°; C4-C6-C7-C8 -60°; C6-C7-C8-C9 102°   4.7
3          F1-C2-C4-Cl5 171°; C2-C4-C6-C7 173°; C4-C6-C7-C8 -176°; C6-C7-C8-C9 92°  5.2
4          F1-C2-C4-Cl5 65°; C2-C4-C6-C7 -74°; C4-C6-C7-C8 62°; C6-C7-C8-C9 -117°   6.5
5          F1-C2-C4-Cl5 164°; C2-C4-C6-C7 69°; C4-C6-C7-C8 60°; C6-C7-C8-C9 66°     6.7